Conformers, computed (isolated molecules, atoms numbered as in the SMILES, hydrogens last, ±0.4 kJ/mol)

**CO[C@@H](C=O)/C=C\Oc1ccccc1**

conformer: shape | relative energy (kJ/mol)
- 1: C1-O2-C3-C4 166°; O2-C3-C4-O5 150°; O2-C3-C6-C7 105°; C6-C7-O8-C9 150°; C7-O8-C9-C10 -30° | 0.0
- 2: C1-O2-C3-C4 166°; O2-C3-C4-O5 152°; O2-C3-C6-C7 106°; C6-C7-O8-C9 148°; C7-O8-C9-C10 153° | 0.1
- 3: C1-O2-C3-C4 73°; O2-C3-C4-O5 2°; O2-C3-C6-C7 149°; C6-C7-O8-C9 -150°; C7-O8-C9-C10 -151° | 2.0
- 4: C1-O2-C3-C4 73°; O2-C3-C4-O5 1°; O2-C3-C6-C7 152°; C6-C7-O8-C9 -151°; C7-O8-C9-C10 30° | 2.0

**CO[C@@H](C=O)/C=C/[N+](=O)[O-]**

- 1: C1-O2-C3-C4 73°; O2-C3-C4-O5 -153°; O2-C3-C6-C7 -3°; C6-C7-N8-O9 1° | 0.0
- 2: C1-O2-C3-C4 155°; O2-C3-C4-O5 -172°; O2-C3-C6-C7 -7°; C6-C7-N8-O9 -180° | 2.2
- 3: C1-O2-C3-C4 73°; O2-C3-C4-O5 0°; O2-C3-C6-C7 -1°; C6-C7-N8-O9 -180° | 3.6
- 4: C1-O2-C3-C4 169°; O2-C3-C4-O5 165°; O2-C3-C6-C7 132°; C6-C7-N8-O9 -180° | 5.3

**CO[C@@H](C=O)/C=C/c1ccncc1**

- 1: C1-O2-C3-C4 73°; O2-C3-C4-O5 -150°; O2-C3-C6-C7 -6°; C6-C7-C8-C9 13° | 0.0
- 2: C1-O2-C3-C4 159°; O2-C3-C4-O5 -161°; O2-C3-C6-C7 -11°; C6-C7-C8-C9 10° | 0.8
- 3: C1-O2-C3-C4 169°; O2-C3-C4-O5 153°; O2-C3-C6-C7 120°; C6-C7-C8-C9 -14° | 3.0
- 4: C1-O2-C3-C4 71°; O2-C3-C4-O5 -139°; O2-C3-C6-C7 140°; C6-C7-C8-C9 13° | 5.2
- 5: C1-O2-C3-C4 71°; O2-C3-C4-O5 7°; O2-C3-C6-C7 139°; C6-C7-C8-C9 167° | 6.1

**CO[C@@H](C=O)/C=C\c1ccncc1**

- 1: C1-O2-C3-C4 168°; O2-C3-C4-O5 -169°; O2-C3-C6-C7 135°; C6-C7-C8-C9 44° | 0.0
- 2: C1-O2-C3-C4 73°; O2-C3-C4-O5 -143°; O2-C3-C6-C7 140°; C6-C7-C8-C9 38° | 2.1
- 3: C1-O2-C3-C4 71°; O2-C3-C4-O5 4°; O2-C3-C6-C7 99°; C6-C7-C8-C9 140° | 9.4
- 4: C1-O2-C3-C4 75°; O2-C3-C4-O5 -11°; O2-C3-C6-C7 -85°; C6-C7-C8-C9 38° | 14.3

**CO/C=C/[C@@H](C=O)C1CC1**

- 1: C1-O2-C3-C4 1°; C3-C4-C5-C6 112°; C4-C5-C6-O7 112°; C4-C5-C8-C9 81° | 0.0
- 2: C1-O2-C3-C4 -1°; C3-C4-C5-C6 117°; C4-C5-C6-O7 125°; C4-C5-C8-C9 -28° | 1.7
- 3: C1-O2-C3-C4 0°; C3-C4-C5-C6 -31°; C4-C5-C6-O7 117°; C4-C5-C8-C9 80° | 4.9
- 4: C1-O2-C3-C4 1°; C3-C4-C5-C6 -34°; C4-C5-C6-O7 127°; C4-C5-C8-C9 -39° | 5.5
- 5: C1-O2-C3-C4 0°; C3-C4-C5-C6 112°; C4-C5-C6-O7 -145°; C4-C5-C8-C9 -91° | 6.3

**CO/C=C\[C@@H](C=O)C1CC1**

- 1: C1-O2-C3-C4 171°; C3-C4-C5-C6 98°; C4-C5-C6-O7 115°; C4-C5-C8-C9 151° | 0.0
- 2: C1-O2-C3-C4 -174°; C3-C4-C5-C6 145°; C4-C5-C6-O7 7°; C4-C5-C8-C9 155° | 0.2
- 3: C1-O2-C3-C4 169°; C3-C4-C5-C6 112°; C4-C5-C6-O7 126°; C4-C5-C8-C9 41° | 3.2
- 4: C1-O2-C3-C4 160°; C3-C4-C5-C6 -39°; C4-C5-C6-O7 144°; C4-C5-C8-C9 33° | 4.0
- 5: C1-O2-C3-C4 176°; C3-C4-C5-C6 -39°; C4-C5-C6-O7 144°; C4-C5-C8-C9 -38° | 4.4